## Heats of reaction, calculated (isolated molecules, 298.15 K, from a machine-learned potential, ±2 kJ/mol)

reaction	heat of reaction (kJ/mol)	Gibbs energy of reaction (kJ/mol)
CC(=O)NC=CCBr + water, O → CC(=O)NC(O)CCBr	-55.9	-5.9
CC=CCBr + chlorine, ClCl → CC=CC(Cl)Br + hydrogen chloride, Cl	-109.0	-107.0
ClCC=CCBr + water, O → OC(CBr)CCCl	-55.1	-6.0
FC(F)C=CCBr + chlorine, ClCl → FC(F)(Cl)C=CCBr + hydrogen chloride, Cl	-122.2	-118.1
CC(=O)OC=CCCl + chlorine, ClCl → O=C(CCl)OC=CCCl + hydrogen chloride, Cl	-92.3	-88.1
NCC=CCCl + hydrogen, [H][H] → NCCCCCl	-122.7	-85.1
OCCC=CCCl + water, O → OCCC(O)CCCl	-51.6	-1.8
[SiH3]C=CCCl + hydrogen bromide, Br → [SiH3]C(Br)CCCl	-70.0	-22.7
COC(=O)C=CCO + bromine, BrBr → COC(=O)C(Br)C(Br)CO	-108.4	-58.2
COCC=CCO + hydrogen chloride, Cl → COCC(Cl)CCO	-73.2	-24.3
N#CCC=CCO + hydrogen bromide, Br → N#CCC(Br)CCO	-73.3	-27.5
NC(=O)C=CCO + chlorine, ClCl → NC(=O)C=CC(O)Cl + hydrogen chloride, Cl	-140.4	-136.4